Enthalpies of homolysis, computed (gas phase, 298.15 K, ±0.5 kcal/mol):

C#CC1CC(=O)N(CN)C1

{"bond": "C-H", "radicals_formed": "[C]#CC1CC(=O)N(CN)C1 + [H] (hydrogen atom)", "enthalpy_of_homolysis_kcal_per_mol": 133.5}
{"bond": "C-C", "radicals_formed": "[C]#C + NCN1C[CH]CC1=O", "enthalpy_of_homolysis_kcal_per_mol": 122.5}
{"bond": "N-H", "radicals_formed": "C#CC1CC(=O)N(C[NH])C1 + [H] (hydrogen atom)", "enthalpy_of_homolysis_kcal_per_mol": 101.4}
{"bond": "C-H", "radicals_formed": "C#CC1[CH]C(=O)N(CN)C1 + [H] (hydrogen atom)", "enthalpy_of_homolysis_kcal_per_mol": 97.5}
{"bond": "C-H", "radicals_formed": "C#CC1[CH]N(CN)C(=O)C1 + [H] (hydrogen atom)", "enthalpy_of_homolysis_kcal_per_mol": 93.7}
{"bond": "C-H", "radicals_formed": "C#CC1CC(=O)N([CH]N)C1 + [H] (hydrogen atom)", "enthalpy_of_homolysis_kcal_per_mol": 92.4}
{"bond": "C-N", "radicals_formed": "C#CC1C[N]C(=O)C1 + [CH2]N", "enthalpy_of_homolysis_kcal_per_mol": 90.7}
{"bond": "C-H", "radicals_formed": "C#C[C]1CC(=O)N(CN)C1 + [H] (hydrogen atom)", "enthalpy_of_homolysis_kcal_per_mol": 86.6}
{"bond": "C-N", "radicals_formed": "C#CC1CC(=O)N([CH2])C1 + [NH2] (amino radical)", "enthalpy_of_homolysis_kcal_per_mol": 81.6}

O=C1CC(O)CN1CO

{"bond": "O-H", "radicals_formed": "[O]CN1CC(O)CC1=O + [H] (hydrogen atom)", "enthalpy_of_homolysis_kcal_per_mol": 106.9}
{"bond": "O-H", "radicals_formed": "[O]C1CC(=O)N(CO)C1 + [H] (hydrogen atom)", "enthalpy_of_homolysis_kcal_per_mol": 106.4}
{"bond": "C-H", "radicals_formed": "O=C1[CH]C(O)CN1CO + [H] (hydrogen atom)", "enthalpy_of_homolysis_kcal_per_mol": 96.7}
{"bond": "C-N", "radicals_formed": "O=C1CC(O)C[N]1 + [CH2]O", "enthalpy_of_homolysis_kcal_per_mol": 96.5}
{"bond": "C-H", "radicals_formed": "O=C1C[C](O)CN1CO + [H] (hydrogen atom)", "enthalpy_of_homolysis_kcal_per_mol": 95.5}
{"bond": "C-O", "radicals_formed": "O=C1C[CH]CN1CO + [OH] (hydroxyl radical)", "enthalpy_of_homolysis_kcal_per_mol": 93.9}
{"bond": "C-H", "radicals_formed": "O=C1CC(O)[CH]N1CO + [H] (hydrogen atom)", "enthalpy_of_homolysis_kcal_per_mol": 93.8}
{"bond": "C-H", "radicals_formed": "O=C1CC(O)CN1[CH]O + [H] (hydrogen atom)", "enthalpy_of_homolysis_kcal_per_mol": 91.8}
{"bond": "C-O", "radicals_formed": "[CH2]N1CC(O)CC1=O + [OH] (hydroxyl radical)", "enthalpy_of_homolysis_kcal_per_mol": 91.3}

OC(c1cccc(F)c1)C12CCCNC1CCC2

{"bond": "C-F", "radicals_formed": "OC(c1c[c]ccc1)C12CCCNC1CCC2 + [F] (fluorine atom)", "enthalpy_of_homolysis_kcal_per_mol": 126.6}
{"bond": "C-H", "radicals_formed": "OC(c1cc[c]c(F)c1)C12CCCNC1CCC2 + [H] (hydrogen atom)", "enthalpy_of_homolysis_kcal_per_mol": 115.2}
{"bond": "C-H", "radicals_formed": "OC(c1[c]ccc(F)c1)C12CCCNC1CCC2 + [H] (hydrogen atom)", "enthalpy_of_homolysis_kcal_per_mol": 114.5}
{"bond": "C-H", "radicals_formed": "OC(c1[c]c(F)ccc1)C12CCCNC1CCC2 + [H] (hydrogen atom)", "enthalpy_of_homolysis_kcal_per_mol": 114.4}
{"bond": "C-H", "radicals_formed": "OC(c1c[c]cc(F)c1)C12CCCNC1CCC2 + [H] (hydrogen atom)", "enthalpy_of_homolysis_kcal_per_mol": 112.5}
{"bond": "O-H", "radicals_formed": "[O]C(c1cccc(F)c1)C12CCCNC1CCC2 + [H] (hydrogen atom)", "enthalpy_of_homolysis_kcal_per_mol": 107.4}
{"bond": "C-H", "radicals_formed": "OC(c1cccc(F)c1)C12C[CH]CNC1CCC2 + [H] (hydrogen atom)", "enthalpy_of_homolysis_kcal_per_mol": 99.4}
{"bond": "C-H", "radicals_formed": "OC(c1cccc(F)c1)C12[CH]CCC1NCCC2 + [H] (hydrogen atom)", "enthalpy_of_homolysis_kcal_per_mol": 99.2}
{"bond": "C-C", "radicals_formed": "O[CH]C12CCCNC1CCC2 + Fc1c[c]ccc1", "enthalpy_of_homolysis_kcal_per_mol": 97.6}
{"bond": "C-H", "radicals_formed": "OC(c1cccc(F)c1)C12[CH]CCNC1CCC2 + [H] (hydrogen atom)", "enthalpy_of_homolysis_kcal_per_mol": 97.2}
{"bond": "N-H", "radicals_formed": "OC(c1cccc(F)c1)C12CCC[N]C1CCC2 + [H] (hydrogen atom)", "enthalpy_of_homolysis_kcal_per_mol": 96.8}
{"bond": "C-H", "radicals_formed": "OC(c1cccc(F)c1)C12CC[CH]C1NCCC2 + [H] (hydrogen atom)", "enthalpy_of_homolysis_kcal_per_mol": 96.2}
{"bond": "C-H", "radicals_formed": "OC(c1cccc(F)c1)C12C[CH]CC1NCCC2 + [H] (hydrogen atom)", "enthalpy_of_homolysis_kcal_per_mol": 96.1}
{"bond": "C-H", "radicals_formed": "OC(c1cccc(F)c1)C12CC[CH]NC1CCC2 + [H] (hydrogen atom)", "enthalpy_of_homolysis_kcal_per_mol": 92.5}
{"bond": "C-H", "radicals_formed": "OC(c1cccc(F)c1)C12CCCN[C]1CCC2 + [H] (hydrogen atom)", "enthalpy_of_homolysis_kcal_per_mol": 91.9}
{"bond": "C-O", "radicals_formed": "[OH] (hydroxyl radical) + Fc1cccc([CH]C23CCCNC2CCC3)c1", "enthalpy_of_homolysis_kcal_per_mol": 86.6}
{"bond": "C-H", "radicals_formed": "O[C](c1cccc(F)c1)C12CCCNC1CCC2 + [H] (hydrogen atom)", "enthalpy_of_homolysis_kcal_per_mol": 82.2}
{"bond": "C-C", "radicals_formed": "O[CH]c1cccc(F)c1 + C1CNC2CCC[C]2C1", "enthalpy_of_homolysis_kcal_per_mol": 73.3}